# Computed reaction energies (isolated molecules, 298.15 K, ±0.6 kcal/mol)

| reaction | reaction enthalpy (kcal/mol) |
| --- | --- |
| C#CCSCC(=O)O -> C#CCSC + O=C=O | -8.0 |
| C#CCSCC(=O)OC + C -> C#CCSC + COC(C)=O | 1.5 |
| C#CCSCC(C)(C)C + ClCl -> C#CC(Cl)SCC(C)(C)C + Cl | -25.4 |